Enthalpies of isomers, computed (gas phase, 298.15 K, from a machine-learned potential, ±1.5 kJ/mol)

C6H14N2S

{"isomer": "CSN1CC[C@H](CN)C1", "relative_enthalpy_kj_per_mol": 0.0}
{"isomer": "CN(C)[C@H]1CCN(S)C1", "relative_enthalpy_kj_per_mol": 38.0}
{"isomer": "CN(C)N1CC[C@H](S)C1", "relative_enthalpy_kj_per_mol": 82.7}

C11H12O

{"isomer": "C=C(O)/C=C/c1ccc(C)cc1", "relative_enthalpy_kj_per_mol": 0.0}
{"isomer": "C=C(/C=C\\O)c1ccc(C)cc1", "relative_enthalpy_kj_per_mol": 15.7}
{"isomer": "C=C(O)/C=C/Cc1ccccc1", "relative_enthalpy_kj_per_mol": 20.2}
{"isomer": "C=C(/C=C/CO)c1ccccc1", "relative_enthalpy_kj_per_mol": 46.7}
{"isomer": "C=CC(=C)c1ccc(OC)cc1", "relative_enthalpy_kj_per_mol": 74.3}
{"isomer": "C=C(C)/C=C/C(=C)c1ccco1", "relative_enthalpy_kj_per_mol": 119.1}
{"isomer": "C=C(C)C(=C)/C=C/c1ccco1", "relative_enthalpy_kj_per_mol": 123.6}
{"isomer": "C=C(/C=C\\C1CC1)c1ccco1", "relative_enthalpy_kj_per_mol": 174.1}
{"isomer": "C#CCC(=C)CO/C=C/C#CC", "relative_enthalpy_kj_per_mol": 397.7}
{"isomer": "C#CC/C=C/OCC(=C)C#CC", "relative_enthalpy_kj_per_mol": 404.7}
{"isomer": "C#CC/C=C\\OCC(=C)CC#C", "relative_enthalpy_kj_per_mol": 428.7}
{"isomer": "C#C/C=C/CO[C@H](C=C)CC#C", "relative_enthalpy_kj_per_mol": 431.2}

C12H21N3O2S2

{"isomer": "CC[C@]1(C(=O)O/N=C/[C@]2(N)CCCCS2)CNSC1", "relative_enthalpy_kj_per_mol": 0.0}
{"isomer": "CC[C@]1(C(=O)O/N=C\\[C@@]2(N)CCCCS2)CNSC1", "relative_enthalpy_kj_per_mol": 4.8}
{"isomer": "CC[C@]1(C(=O)O/N=C/[C@@]2(N)CCCCS2)CNSC1", "relative_enthalpy_kj_per_mol": 6.4}
{"isomer": "CC[C@]1(C(=O)O/N=C\\[C@]2(N)CCCCS2)CNSC1", "relative_enthalpy_kj_per_mol": 10.1}

C9H16ClN3O6

{"isomer": "NN[C@](O)(CC(O)(O)Cl)[C@@](O)(Cc1ccoc1)NO", "relative_enthalpy_kj_per_mol": 0.0}
{"isomer": "NN[C@](O)(CC(O)(O)Cl)[C@](O)(Cc1ccoc1)NO", "relative_enthalpy_kj_per_mol": 2.7}